Calculated electron affinities of radicals (isolated molecules, 298.15 K, machine-learned potential, ±2 kJ/mol):

radical	anion	electron affinity (kJ/mol)
[CH2]C(=O)c1ccc(Cc2ccccc2)[nH]1	[CH2-]C(=O)c1ccc(Cc2ccccc2)[nH]1	199
[NH]c1cc(C=O)on1	[NH-]c1cc(C=O)on1	234
[CH2]C(=O)c1cscc1C=O	[CH2-]C(=O)c1cscc1C=O	236
CC(=O)C1=CC=C(Cc2ccccc2)[N]1	CC(=O)c1ccc(Cc2ccccc2)[n-]1	274